Tautomeric equilibria (calculated, gas phase, 298.15 K, ±0.6 kcal/mol)

tautomer A	tautomer B	ΔH (A to B) (kcal/mol)	ΔG (A to B) (kcal/mol)	B at equilibrium (%)
COC(=O)C1CC(OC(C)=O)=C(O)O1	COC(=O)C1CC(OC(C)=O)C(=O)O1	-24.7	-25.1	>99
COC(O)=C1CC(OC(C)=O)C(=O)O1	COC(=O)C1CC(OC(C)=O)C(=O)O1	-25.6	-25.2	>99
C=C(O)OC1CC(C(=O)OC)OC1=O	COC(=O)C1CC(OC(C)=O)C(=O)O1	-24.5	-26.0	>99
COC(O)=C1CC(OC(C)=O)=C(O)O1	COC(=O)C1CC(OC(C)=O)C(=O)O1	-48.9	-48.6	>99
C=C(O)N=c1cnc(CO)c[nH]1	CC(=O)Nc1cnc(CO)cn1	-34.2	-35.1	>99
CC(O)=Nc1cnc(CO)cn1	CC(=O)Nc1cnc(CO)cn1	-6.1	-7.1	>99
C=C(O)Nc1cnc(CO)cn1	CC(=O)Nc1cnc(CO)cn1	-22.6	-23.4	>99
CC(=O)N=c1cnc(CO)c[nH]1	CC(=O)Nc1cnc(CO)cn1	-9.8	-10.3	>99